Proton affinities, calculated (isolated molecules, 298.15 K, ±0.02 eV)

**N#Cc1c[nH]nn1**

| ion formed | atom | proton affinity (eV) |
| --- | --- | --- |
| N#Cc1c[nH]n[nH+]1 | N | 8.585 |
| [NH+]#Cc1c[nH]nn1 | N | 8.102 |
| N#Cc1c[nH][nH+]n1 | N | 8.074 |

**O=CN1CCOCC1**

| ion formed | atom | proton affinity (eV) |
| --- | --- | --- |
| [OH+]=CN1CCOCC1 | O | 9.169 |
| O=CN1CC[OH+]CC1 | O | 8.113 |

**CSCC1CCC1**

| ion formed | atom | proton affinity (eV) |
| --- | --- | --- |
| C[SH+]CC1CCC1 | S | 8.874 |

**O=C(CC1CC1)NCS**

| ion formed | atom | proton affinity (eV) |
| --- | --- | --- |
| [OH+]=C(CC1CC1)NCS | O | 9.299 |

**CC(O)(O)C(F)(F)F**

| ion formed | atom | proton affinity (eV) |
| --- | --- | --- |
| CC(O)([OH2+])C(F)(F)F | O | 7.661 |

**CCc1csc(C)n1**

| ion formed | atom | proton affinity (eV) |
| --- | --- | --- |
| CCc1csc(C)[nH+]1 | N | 9.739 |

**CCCCCCCC=O**

| ion formed | atom | proton affinity (eV) |
| --- | --- | --- |
| CCCCCCCC=[OH+] | O | 8.292 |

**O=Cc1nnsn1**

| ion formed | atom | proton affinity (eV) |
| --- | --- | --- |
| O=Cc1nsn[nH+]1 | N | 8.381 |
| O=Cc1nns[nH+]1 | N | 7.882 |
| O=Cc1n[nH+]sn1 | N | 7.881 |
| [OH+]=Cc1nnsn1 | O | 7.875 |

**Fc1cc([SiH3])on1**

| ion formed | atom | proton affinity (eV) |
| --- | --- | --- |
| Fc1cc([SiH3])o[nH+]1 | N | 8.619 |